Relaxed molecules, computed positions (bohr). Atoms in the order of the SMILES, hydrogens last

# C=C(C)C[C@H](N=O)C(F)F

Angles: C1–C2–C3 122°, C1–C2–C4 121°, C3–C2–C4 117°, C2–C4–C5 113°, C4–C5–N6 107°, C4–C5–C8 111°, N6–C5–C8 106°, C5–N6–O7 113°, C5–C8–F9 110°, C5–C8–F10 110°, F9–C8–F10 107°

C5 [C@H]: H18, N6, C8 anticlockwise seen from C4

atom x y z
C1 4.475 -0.744 -0.852
C2 2.162 0.122 -1.347
C3 1.717 2.604 -2.638
C4 -0.141 -1.385 -0.630
C5 -1.815 -0.048 1.319
N6 -0.336 0.118 3.708
O7 0.498 2.199 4.101
C8 -4.139 -1.595 1.912
F9 -5.534 -1.912 -0.212
F10 -5.594 -0.338 3.604
H11 4.762 -2.531 0.098
H12 6.137 0.316 -1.387
H13 3.487 3.431 -3.268
H14 0.481 2.369 -4.274
H15 0.803 3.947 -1.369
H16 -1.309 -1.720 -2.297
H17 0.422 -3.219 0.122
H18 -2.376 1.839 0.718
H19 -3.700 -3.450 2.693

# CN(C)C[C@H](S)C(=O)O

Angles: C1–N2–C3 110°, C1–N2–C4 110°, C3–N2–C4 112°, N2–C4–C5 112°, C4–C5–S6 108°, C4–C5–C7 113°, S6–C5–C7 112°, C5–C7–O8 124°, C5–C7–O9 114°, O8–C7–O9 122°

C5 [C@H]: H18, S6, C7 anticlockwise seen from C4

atom x y z
C1 -1.988 1.881 3.244
N2 -1.400 0.270 1.086
C3 -2.623 -2.184 1.379
C4 1.342 0.016 0.787
C5 2.076 -0.824 -1.883
S6 5.448 -1.425 -1.925
C7 1.293 1.080 -3.927
O8 2.562 1.558 -5.748
O9 -0.976 2.107 -3.574
H10 -4.027 2.101 3.395
H11 -1.143 3.734 2.973
H12 -1.276 1.074 5.016
H13 -4.654 -1.913 1.534
H14 -1.951 -3.166 3.077
H15 -2.258 -3.372 -0.257
H16 2.208 1.851 1.145
H17 2.122 -1.318 2.169
H18 1.099 -2.579 -2.350
H19 5.765 -0.456 -4.243
H20 -1.623 1.560 -1.893

# CC(=O)O[C@H](O)/C=C\C(=O)C1CC1

Angles: C1–C2–O3 125°, C1–C2–O4 111°, O3–C2–O4 123°, C2–O4–C5 114°, O4–C5–O6 111°, O4–C5–C7 107°, O6–C5–C7 108°, C5–C7–C8 126°, C7–C8–C9 125°, C8–C9–O10 122°, C8–C9–C11 116°, O10–C9–C11 121°, C9–C11–C12 117°, C9–C11–C13 116°, C12–C11–C13 59°, C11–C12–C13 61°, C11–C13–C12 61°

C5 [C@H]: H17, O6, C7 anticlockwise seen from O4
C7=C8 Z: C5 and C9 on the same side

atom x y z
C1 -0.144 -6.595 -2.923
C2 -1.954 -4.423 -2.871
O3 -4.203 -4.580 -2.501
O4 -0.769 -2.218 -3.290
C5 -2.379 -0.041 -2.972
O6 -4.121 0.135 -4.925
C7 -0.702 2.230 -3.113
C8 0.699 3.154 -1.225
C9 0.819 2.068 1.359
O10 -0.121 0.031 1.890
C11 2.147 3.602 3.293
C12 3.587 2.157 5.305
C13 1.166 3.402 5.976
H14 0.948 -6.546 -4.662
H15 1.168 -6.403 -1.351
H16 -1.179 -8.356 -2.770
H17 -3.292 -0.237 -1.144
H18 -5.337 -1.189 -4.632
H19 -0.698 3.159 -4.935
H20 1.809 4.838 -1.560
H21 2.907 5.397 2.693
H22 5.330 2.987 5.957
H23 3.563 0.129 5.096
H24 -0.465 2.201 6.208
H25 1.214 5.102 7.097

# CN(C)COC(=N)CC(=O)O

Angles: C1–N2–C3 112°, C1–N2–C4 114°, C3–N2–C4 114°, N2–C4–O5 110°, C4–O5–C6 116°, O5–C6–N7 122°, O5–C6–C8 108°, N7–C6–C8 130°, C6–C8–C9 117°, C8–C9–O10 128°, C8–C9–O11 110°, O10–C9–O11 122°

atom x y z
C1 -1.378 -0.271 5.447
N2 -0.908 -2.465 3.867
C3 1.652 -3.410 4.151
C4 -1.642 -2.123 1.324
O5 -0.103 -0.158 0.154
C6 -0.633 0.343 -2.281
N7 -2.349 -0.819 -3.473
C8 1.129 2.405 -3.158
C9 0.897 3.252 -5.858
O10 -0.560 2.497 -7.431
O11 2.608 5.069 -6.351
H12 -0.140 1.325 4.989
H13 -1.082 -0.783 7.417
H14 -3.333 0.327 5.218
H15 1.890 -5.093 2.991
H16 3.086 -2.019 3.602
H17 1.966 -3.929 6.117
H18 -3.609 -1.535 1.204
H19 -1.377 -3.854 0.245
H20 -2.439 -0.160 -5.271
H21 3.075 1.802 -2.845
H22 0.875 4.061 -1.955
H23 2.375 5.537 -8.100

# O=C[C@H]1CCN=N1

Angles: O1–C2–C3 124°, C2–C3–C4 116°, C2–C3–N7 108°, C4–C3–N7 106°, C3–C4–C5 102°, C4–C5–N6 106°, C5–N6–N7 113°, C3–N7–N6 112°

atom x y z
O1 4.398 -1.268 1.882
C2 3.103 0.597 2.046
C3 0.918 1.163 0.295
C4 0.071 -0.986 -1.406
C5 -2.796 -0.868 -1.108
N6 -3.258 0.728 1.151
N7 -1.327 1.819 1.887
H8 3.437 2.028 3.521
H9 1.396 2.901 -0.723
H10 0.675 -0.734 -3.350
H11 0.842 -2.761 -0.713
H12 -3.710 -2.682 -0.808
H13 -3.748 0.069 -2.677

# C=C(C)C[C@H](C)OC(=O)CCCO

Angles: C1–C2–C3 122°, C1–C2–C4 124°, C3–C2–C4 114°, C2–C4–C5 117°, C4–C5–C6 113°, C4–C5–O7 106°, C6–C5–O7 109°, C5–O7–C8 117°, O7–C8–O9 124°, O7–C8–C10 111°, O9–C8–C10 125°, C8–C10–C11 113°, C10–C11–C12 113°, C11–C12–O13 113°

C5 [C@H]: H21, C6, O7 anticlockwise seen from C4

atom x y z
C1 1.824 4.511 -2.351
C2 1.071 3.227 -4.387
C3 0.238 4.551 -6.752
C4 1.016 0.389 -4.551
C5 1.556 -1.040 -2.136
C6 1.788 -3.862 -2.537
O7 -0.570 -0.569 -0.476
C8 -0.089 -0.477 1.998
O9 1.996 -0.742 2.903
C10 -2.455 0.095 3.472
C11 -2.140 -0.287 6.305
C12 -2.279 -3.046 7.087
O13 -0.654 -4.629 5.666
H14 2.432 3.594 -0.630
H15 1.851 6.554 -2.370
H16 -1.721 4.083 -7.195
H17 1.380 3.955 -8.364
H18 0.394 6.593 -6.563
H19 -0.826 -0.214 -5.270
H20 2.397 -0.211 -5.970
H21 3.250 -0.323 -1.215
H22 3.411 -4.272 -3.737
H23 2.047 -4.821 -0.736
H24 0.093 -4.599 -3.446
H25 -3.981 -1.061 2.712
H26 -2.934 2.055 3.042
H27 -3.618 0.743 7.308
H28 -0.336 0.520 6.893
H29 -4.183 -3.771 6.767
H30 -1.877 -3.210 9.108
H31 0.919 -3.747 5.430